# Computed conformers (gas phase, atoms numbered as in the SMILES, hydrogens last, from a machine-learned potential, ±0.1 kcal/mol)

## CC(C)(C)C(=O)CC(=O)[SiH3]

conformer: shape | energy above the lowest (kcal/mol)
1: C1-C2-C5-O6 -112°; C2-C5-C7-C8 -141°; C5-C7-C8-O9 126° | 0.00
2: C1-C2-C5-O6 12°; C2-C5-C7-C8 -152°; C5-C7-C8-O9 130° | 0.04
3: C1-C2-C5-O6 -20°; C2-C5-C7-C8 170°; C5-C7-C8-O9 135° | 0.69
4: C1-C2-C5-O6 -108°; C2-C5-C7-C8 -175°; C5-C7-C8-O9 -136° | 0.75

## CC(C)(C)C(=O)CC(=O)c1ccc(F)cc1

1: C1-C2-C5-O6 147°; C2-C5-C7-C8 -65°; C5-C7-C8-O9 109°; C7-C8-C10-C11 -180° | 0.00
2: C1-C2-C5-O6 111°; C2-C5-C7-C8 -96°; C5-C7-C8-O9 105°; C7-C8-C10-C11 -179° | 0.45
3: C1-C2-C5-O6 6°; C2-C5-C7-C8 100°; C5-C7-C8-O9 -100°; C7-C8-C10-C11 175° | 0.48

## CC(C)(C)C(=O)CC(=O)c1ccco1

1: C1-C2-C5-O6 -14°; C2-C5-C7-C8 161°; C5-C7-C8-O9 112°; C7-C8-C10-C11 177° | 0.00
2: C1-C2-C5-O6 139°; C2-C5-C7-C8 -166°; C5-C7-C8-O9 100°; C7-C8-C10-C11 175° | 0.41
3: C1-C2-C5-O6 -133°; C2-C5-C7-C8 -86°; C5-C7-C8-O9 115°; C7-C8-C10-C11 -1° | 0.43
4: C1-C2-C5-O6 19°; C2-C5-C7-C8 93°; C5-C7-C8-O9 -1°; C7-C8-C10-C11 -179° | 0.70
5: C1-C2-C5-O6 22°; C2-C5-C7-C8 -61°; C5-C7-C8-O9 107°; C7-C8-C10-C11 177° | 0.83

## CC(C)C(=O)CC(=O)B(O)O

1: C1-C2-C4-O5 -113°; C2-C4-C6-C7 -110°; C4-C6-C7-O8 118°; C6-C7-B9-O10 -166°; C7-B9-O10-H21 -3°; hydrogen bond O10-H···O8 2.29 Å; hydrogen bond O11-H···O5 1.85 Å | 0.00
2: C1-C2-C4-O5 -107°; C2-C4-C6-C7 110°; C4-C6-C7-O8 -115°; C6-C7-B9-O10 -14°; C7-B9-O10-H21 -11°; hydrogen bond O10-H···O5 1.87 Å | 0.57
3: C1-C2-C4-O5 120°; C2-C4-C6-C7 110°; C4-C6-C7-O8 -117°; C6-C7-B9-O10 -13°; C7-B9-O10-H21 -11°; hydrogen bond O10-H···O5 1.86 Å; hydrogen bond O11-H···O8 2.29 Å | 0.92
4: C1-C2-C4-O5 96°; C2-C4-C6-C7 162°; C4-C6-C7-O8 120°; C6-C7-B9-O10 -11°; C7-B9-O10-H21 -179° | 1.45

## CC(C)C(=O)CC(=O)Br

1: C1-C2-C4-O5 9°; C2-C4-C6-C7 41°; C4-C6-C7-O8 -110° | 0.00
2: C1-C2-C4-O5 36°; C2-C4-C6-C7 74°; C4-C6-C7-O8 -1° | 0.40
3: C1-C2-C4-O5 32°; C2-C4-C6-C7 -178°; C4-C6-C7-O8 96° | 1.00
4: C1-C2-C4-O5 103°; C2-C4-C6-C7 157°; C4-C6-C7-O8 106° | 1.01

## CC(C)C(=O)CC(=O)C(C)C

1: C1-C2-C4-O5 97°; C2-C4-C6-C7 -78°; C4-C6-C7-O8 72°; C6-C7-C9-C10 -171° | 0.00
2: C1-C2-C4-O5 -27°; C2-C4-C6-C7 -81°; C4-C6-C7-O8 69°; C6-C7-C9-C10 66° | 0.04
3: C1-C2-C4-O5 28°; C2-C4-C6-C7 -163°; C4-C6-C7-O8 101°; C6-C7-C9-C10 -88° | 0.87
4: C1-C2-C4-O5 -40°; C2-C4-C6-C7 -72°; C4-C6-C7-O8 -6°; C6-C7-C9-C10 -87° | 0.99